Vibrations, computed (isolated molecules, harmonic):

**COc1ccc(C[C@](O)(OC)C(F)F)cc1, C11H14F2O3**

Vibrational wavenumbers, cm⁻¹: 31, 46, 58, 73, 95, 119, 158, 177, 196, 205, 234, 261, 284, 330, 361, 372, 394, 414, 430, 437, 499, 526, 535, 566, 627, 646, 664, 726, 782, 796, 830, 849, 868, 905, 958, 979, 1032, 1045, 1076, 1083, 1111, 1131, 1136, 1178, 1183, 1185, 1198, 1209, 1212, 1226, 1238, 1267, 1295, 1327, 1336, 1358, 1387, 1411, 1453, 1457, 1474, 1480, 1488, 1507, 1514, 1518, 1524, 1556, 1627, 1664, 3023, 3030, 3080, 3091, 3106, 3115, 3137, 3150, 3160, 3174, 3194, 3207, 3221, 3767
Zero-point energy: 151.2 kcal/mol
Entropy at 298.15 K (vibrations below 60 cm^-1 counted as 60): 529.6 J/(mol K)
Rotational constants (GHz): 1.271, 0.244, 0.226

**COc1ccc(C[C@](O)(OC)c2ccco2)cc1, C14H16O4**

Vibrational wavenumbers, cm⁻¹: 29, 41, 49, 62, 79, 91, 114, 150, 180, 197, 213, 259, 272, 292, 338, 359, 378, 398, 418, 430, 451, 497, 526, 548, 607, 612, 647, 692, 708, 745, 753, 782, 829, 834, 844, 852, 885, 891, 900, 919, 957, 978, 1003, 1026, 1033, 1045, 1083, 1099, 1109, 1130, 1170, 1183, 1186, 1197, 1200, 1212, 1221, 1235, 1236, 1254, 1270, 1293, 1322, 1335, 1355, 1407, 1426, 1454, 1474, 1480, 1481, 1500, 1507, 1518, 1519, 1550, 1555, 1627, 1644, 1664, 3022, 3030, 3066, 3090, 3103, 3122, 3149, 3158, 3172, 3194, 3205, 3218, 3261, 3282, 3292, 3772
Zero-point energy: 174.3 kcal/mol
Entropy at 298.15 K (vibrations below 60 cm^-1 counted as 60): 553.3 J/(mol K)
Rotational constants (GHz): 1.286, 0.184, 0.178

**C#C[C@H](O)C(=O)CS, C5H6O2S**

Vibrational wavenumbers, cm⁻¹: 41, 68, 125, 160, 232, 252, 300, 391, 408, 430, 540, 592, 651, 682, 692, 728, 803, 876, 976, 1018, 1111, 1153, 1226, 1244, 1303, 1348, 1436, 1471, 1777, 2171, 2702, 3041, 3088, 3159, 3460, 3712
Zero-point energy: 62.0 kcal/mol
Entropy at 298.15 K (vibrations below 60 cm^-1 counted as 60): 397.1 J/(mol K)
Rotational constants (GHz): 2.475, 1.108, 0.927

**C#C[C@H](O)C(=O)Cc1ccc(OC)cc1, C12H12O3**

Vibrational wavenumbers, cm⁻¹: 19, 32, 45, 67, 96, 122, 160, 217, 223, 259, 290, 336, 353, 385, 396, 424, 433, 471, 516, 545, 556, 585, 644, 646, 675, 677, 738, 753, 826, 829, 845, 881, 940, 952, 980, 986, 1032, 1081, 1101, 1131, 1165, 1183, 1198, 1209, 1214, 1226, 1282, 1290, 1318, 1338, 1351, 1356, 1432, 1456, 1470, 1480, 1507, 1517, 1556, 1629, 1665, 1773, 2171, 3023, 3027, 3064, 3093, 3125, 3161, 3175, 3178, 3209, 3222, 3460, 3699
Zero-point energy: 133.6 kcal/mol
Entropy at 298.15 K (vibrations below 60 cm^-1 counted as 60): 506.2 J/(mol K)
Rotational constants (GHz): 1.132, 0.315, 0.284